Vibrations, computed (gas phase, harmonic)

C1CS[C@@H]2CCO[C@H]2C1, C7H12OS:

Vibrational wavenumbers, cm⁻¹: 77, 144, 178, 301, 312, 319, 352, 426, 487, 549, 676, 695, 809, 836, 851, 884, 894, 952, 964, 1010, 1024, 1055, 1079, 1100, 1117, 1159, 1172, 1214, 1228, 1244, 1262, 1278, 1293, 1318, 1341, 1345, 1366, 1380, 1390, 1431, 1470, 1486, 1502, 1504, 1534, 2964, 3033, 3036, 3039, 3041, 3042, 3067, 3082, 3097, 3101, 3109, 3132
Zero-point energy: 5.006 eV
Entropy at 298.15 K (vibrations below 60 cm^-1 counted as 60): 372.8 J/(mol K)
Rotational constants (GHz): 2.349, 1.261, 0.874

C1CS[C@@H]2CCOC[C@@H]2C1, C8H14OS:

Vibrational wavenumbers, cm⁻¹: 69, 129, 172, 251, 281, 310, 341, 398, 436, 476, 517, 550, 584, 692, 741, 798, 837, 873, 890, 922, 969, 974, 995, 1041, 1065, 1077, 1097, 1114, 1133, 1151, 1184, 1215, 1248, 1250, 1266, 1284, 1313, 1317, 1340, 1347, 1368, 1373, 1383, 1398, 1405, 1427, 1476, 1489, 1495, 1499, 1508, 1512, 2990, 3000, 3017, 3022, 3036, 3042, 3055, 3060, 3083, 3085, 3090, 3096, 3108, 3112
Zero-point energy: 5.813 eV
Entropy at 298.15 K (vibrations below 60 cm^-1 counted as 60): 389.2 J/(mol K)
Rotational constants (GHz): 2.009, 0.985, 0.777

C1CS[C@@H]2CCS[C@@H]2C1, C7H12S2:

Vibrational wavenumbers, cm⁻¹: 102, 132, 188, 240, 298, 337, 342, 424, 489, 579, 590, 658, 698, 708, 786, 834, 855, 876, 918, 947, 958, 1014, 1030, 1056, 1069, 1115, 1134, 1174, 1183, 1207, 1234, 1261, 1286, 1310, 1315, 1317, 1346, 1364, 1382, 1404, 1471, 1482, 1485, 1492, 1497, 3015, 3031, 3036, 3041, 3043, 3054, 3075, 3078, 3096, 3099, 3109, 3136
Zero-point energy: 4.922 eV
Entropy at 298.15 K (vibrations below 60 cm^-1 counted as 60): 378.0 J/(mol K)
Rotational constants (GHz): 1.778, 1.202, 0.890

C1CS[C@@H]2CCS[C@H]2C1, C7H12S2:

Vibrational wavenumbers, cm⁻¹: 92, 146, 177, 269, 299, 323, 340, 372, 438, 495, 525, 686, 695, 765, 802, 841, 860, 891, 927, 948, 988, 1000, 1046, 1064, 1082, 1132, 1137, 1167, 1187, 1225, 1228, 1269, 1280, 1297, 1316, 1323, 1360, 1365, 1382, 1392, 1470, 1484, 1493, 1498, 1507, 3017, 3030, 3034, 3037, 3046, 3053, 3072, 3080, 3089, 3107, 3108, 3131
Zero-point energy: 4.921 eV
Entropy at 298.15 K (vibrations below 60 cm^-1 counted as 60): 381.3 J/(mol K)
Rotational constants (GHz): 2.056, 0.983, 0.702

C1CS[C@@H]2CCS[C@@H]3NCN[C@@H]3[C@H]2C1, C10H18N2S2:

Vibrational wavenumbers, cm⁻¹: 51, 71, 107, 140, 180, 189, 229, 247, 255, 312, 316, 346, 384, 399, 424, 468, 569, 577, 640, 669, 687, 703, 738, 755, 808, 828, 867, 878, 897, 914, 936, 962, 983, 988, 995, 999, 1061, 1070, 1092, 1102, 1121, 1133, 1142, 1145, 1156, 1174, 1208, 1224, 1239, 1247, 1268, 1278, 1300, 1315, 1325, 1326, 1327, 1334, 1370, 1378, 1386, 1388, 1393, 1405, 1423, 1471, 1484, 1486, 1496, 1502, 1512, 1533, 2998, 3002, 3013, 3029, 3030, 3036, 3041, 3050, 3060, 3078, 3092, 3104, 3105, 3111, 3112, 3118, 3460, 3556
Zero-point energy: 7.645 eV
Entropy at 298.15 K (vibrations below 60 cm^-1 counted as 60): 468.8 J/(mol K)
Rotational constants (GHz): 0.946, 0.433, 0.328

C1CS[C@@H]2CCSC[C@@H]2C1, C8H14S2:

Vibrational wavenumbers, cm⁻¹: 96, 123, 172, 246, 270, 279, 289, 322, 376, 431, 453, 560, 592, 673, 684, 731, 764, 786, 828, 877, 893, 928, 958, 983, 1010, 1029, 1043, 1065, 1090, 1114, 1140, 1180, 1196, 1222, 1248, 1251, 1284, 1299, 1309, 1321, 1331, 1343, 1364, 1384, 1388, 1410, 1466, 1472, 1483, 1488, 1493, 1511, 3016, 3024, 3033, 3035, 3040, 3042, 3044, 3047, 3078, 3092, 3096, 3096, 3108, 3109
Zero-point energy: 5.710 eV
Entropy at 298.15 K (vibrations below 60 cm^-1 counted as 60): 398.7 J/(mol K)
Rotational constants (GHz): 1.842, 0.738, 0.628